## Vibrations (calculated, gas phase, harmonic)

### CO/C(C[S@](C)=O)=N/CC(C)C, C8H17NO2S

Harmonic vibrations (cm^-1): 29, 51, 60, 90, 100, 130, 190, 202, 215, 223, 240, 247, 254, 302, 327, 330, 374, 412, 425, 468, 478, 559, 679, 693, 750, 818, 846, 880, 931, 935, 955, 969, 979, 989, 1049, 1100, 1118, 1163, 1171, 1182, 1186, 1207, 1224, 1252, 1284, 1311, 1336, 1342, 1375, 1392, 1405, 1419, 1444, 1453, 1474, 1476, 1488, 1493, 1497, 1501, 1508, 1510, 1519, 1736, 3013, 3022, 3025, 3047, 3051, 3053, 3072, 3081, 3093, 3101, 3114, 3122, 3130, 3145, 3155, 3161, 3166
Zero-point energy: 156.3 kcal/mol
Entropy at 298.15 K (vibrations below 60 cm^-1 counted as 60): 509.7 J/(mol K)
Rotational constants (GHz): 0.926, 0.630, 0.438

### CO/C(C[S@](C)=O)=N\CC(C)C, C8H17NO2S

Harmonic vibrations (cm^-1): 24, 34, 62, 90, 117, 142, 162, 194, 208, 223, 229, 240, 258, 274, 329, 358, 371, 380, 422, 449, 560, 572, 667, 694, 749, 826, 832, 871, 908, 942, 956, 969, 982, 992, 1035, 1100, 1118, 1141, 1152, 1166, 1186, 1214, 1219, 1246, 1270, 1325, 1340, 1365, 1370, 1388, 1403, 1419, 1443, 1448, 1465, 1475, 1487, 1492, 1502, 1510, 1512, 1520, 1531, 1712, 3005, 3025, 3028, 3033, 3038, 3048, 3052, 3086, 3102, 3105, 3111, 3116, 3133, 3149, 3158, 3166, 3168
Zero-point energy: 156.1 kcal/mol
Entropy at 298.15 K (vibrations below 60 cm^-1 counted as 60): 510.5 J/(mol K)
Rotational constants (GHz): 1.219, 0.475, 0.391

### NNC[C@H](c1ccccc1)c1cc([N+](=O)[O-])cc(F)n1, C13H13FN4O2

Harmonic vibrations (cm^-1): 12, 34, 40, 55, 63, 79, 111, 151, 174, 180, 218, 238, 241, 268, 290, 319, 344, 391, 411, 441, 486, 506, 546, 563, 570, 623, 626, 665, 701, 716, 748, 763, 769, 800, 816, 846, 865, 892, 911, 936, 946, 951, 993, 1007, 1010, 1010, 1020, 1044, 1051, 1088, 1100, 1111, 1148, 1160, 1174, 1182, 1202, 1217, 1232, 1271, 1298, 1312, 1339, 1348, 1350, 1380, 1386, 1399, 1456, 1474, 1490, 1511, 1522, 1531, 1600, 1632, 1637, 1650, 1663, 1682, 2986, 3058, 3068, 3174, 3179, 3189, 3198, 3209, 3238, 3255, 3424, 3517, 3560
Zero-point energy: 160.2 kcal/mol
Entropy at 298.15 K (vibrations below 60 cm^-1 counted as 60): 568.4 J/(mol K)
Rotational constants (GHz): 0.451, 0.202, 0.181

### NC[C@H](O)[C@H](O)C(=O)O, C4H9NO4

Harmonic vibrations (cm^-1): 63, 96, 164, 212, 270, 294, 344, 372, 413, 431, 511, 544, 567, 614, 702, 796, 870, 898, 924, 997, 1032, 1078, 1118, 1124, 1137, 1194, 1266, 1297, 1303, 1324, 1347, 1398, 1429, 1459, 1459, 1510, 1528, 1645, 1797, 2956, 2987, 3020, 3044, 3100, 3505, 3593, 3665, 3809
Zero-point energy: 93.2 kcal/mol
Entropy at 298.15 K (vibrations below 60 cm^-1 counted as 60): 388.4 J/(mol K)
Rotational constants (GHz): 2.255, 1.432, 1.058